## Proton affinities (calculated, isolated molecules, 298.15 K, ±0.5 kcal/mol)

### CC(=O)c1nc(O)co1

ion formed	atom	proton affinity (kcal/mol)
CC(=O)c1[nH+]c(O)co1	N	207.2
CC(=O)c1nc([OH2+])co1	O	163.5

### NCC1CC(=O)N1

ion formed	atom	proton affinity (kcal/mol)
[NH3+]CC1CC(=O)N1	N	214.2
NCC1CC(=[OH+])N1	O	210.7

### O=[N+]([O-])c1ncon1

ion formed	atom	proton affinity (kcal/mol)
O=[N+]([O-])c1noc[nH+]1	N	180.2
O=[N+]([O-])c1nco[nH+]1	N	174.6